# Conformers of COC(=O)[C@@H]1C[C@H](O)CCC1=O (computed, isolated molecules, atoms numbered as in the SMILES, hydrogens last, ±0.004 eV)

| conformer | shape | energy above the lowest (eV) |
| --- | --- | --- |
| 1 | C1-O2-C3-O4 1°; O2-C3-C5-C6 147°; C6-C7-O8-H20 42° | 0.000 |
| 2 | C1-O2-C3-O4 0°; O2-C3-C5-C6 -46°; C6-C7-O8-H20 54° | 0.066 |
| 3 | C1-O2-C3-O4 5°; O2-C3-C5-C6 -157°; C6-C7-O8-H20 55° | 0.082 |
| 4 | C1-O2-C3-O4 2°; O2-C3-C5-C6 129°; C6-C7-O8-H20 -180° | 0.100 |
| 5 | C1-O2-C3-O4 -4°; O2-C3-C5-C6 42°; C6-C7-O8-H20 -62° | 0.125 |